Reaction enthalpies from bond strengths, computed (isolated molecules, 298.15 K, bond dissociation enthalpies in kJ/mol, ±1.7 kJ/mol)

NCCF + Cl -> NC(Cl)CF + [H][H]
Broken: C-H in NCCF 381.2, Cl-H in Cl 431.1
Formed: C-Cl in NC(Cl)CF 332.8, H-H in [H][H] 435.4
ΔH = 812.3 - 768.2 = 44.1 kJ/mol